Computed conformers (isolated molecules, atoms numbered as in the SMILES, hydrogens last, ±0.004 eV)

**CC(=O)COc1nnc(C)[nH]1**

{"conformer": "1", "shape": "C1-C2-C4-O5 164°; C2-C4-O5-C6 -70°; C4-O5-C6-N7 -10°", "relative_energy_ev": 0.000}
{"conformer": "2", "shape": "C1-C2-C4-O5 -2°; C2-C4-O5-C6 82°; C4-O5-C6-N7 -4°", "relative_energy_ev": 0.013}
{"conformer": "3", "shape": "C1-C2-C4-O5 180°; C2-C4-O5-C6 -180°; C4-O5-C6-N7 0°", "relative_energy_ev": 0.068}

**CC(=O)C[P@](C)[C@]1(O)NCO[C@H]1S**

{"conformer": "1", "shape": "C1-C2-C4-P5 84°; C2-C4-P5-C6 163°; C4-P5-C7-O8 31°; P5-C7-O8-H22 -72°; O11-C12-S13-H27 84°; hydrogen bond O8-H···O3 1.92 Å", "relative_energy_ev": 0.000}
{"conformer": "2", "shape": "C1-C2-C4-P5 140°; C2-C4-P5-C6 -174°; C4-P5-C7-O8 -74°; P5-C7-O8-H22 35°; O11-C12-S13-H27 79°; hydrogen bond O8-H···O3 1.78 Å", "relative_energy_ev": 0.079}
{"conformer": "3", "shape": "C1-C2-C4-P5 147°; C2-C4-P5-C6 -176°; C4-P5-C7-O8 -77°; P5-C7-O8-H22 35°; O11-C12-S13-H27 79°; hydrogen bond O8-H···O3 1.79 Å", "relative_energy_ev": 0.079}

**CC(=O)C[P@](C)[C@]1(O)NCO[C@@H]1S**

{"conformer": "1", "shape": "C1-C2-C4-P5 -108°; C2-C4-P5-C6 25°; C4-P5-C7-O8 63°; P5-C7-O8-H22 -53°; O11-C12-S13-H27 -65°; hydrogen bond O8-H···O3 1.81 Å", "relative_energy_ev": 0.000}
{"conformer": "2", "shape": "C1-C2-C4-P5 -87°; C2-C4-P5-C6 -81°; C4-P5-C7-O8 47°; P5-C7-O8-H22 -81°; O11-C12-S13-H27 58°", "relative_energy_ev": 0.072}
{"conformer": "3", "shape": "C1-C2-C4-P5 149°; C2-C4-P5-C6 -168°; C4-P5-C7-O8 52°; P5-C7-O8-H22 -139°; O11-C12-S13-H27 -85°; hydrogen bond N9-H···O3 2.03 Å", "relative_energy_ev": 0.082}
{"conformer": "4", "shape": "C1-C2-C4-P5 76°; C2-C4-P5-C6 178°; C4-P5-C7-O8 51°; P5-C7-O8-H22 178°; O11-C12-S13-H27 67°; hydrogen bond N9-H···O3 2.24 Å", "relative_energy_ev": 0.085}
{"conformer": "5", "shape": "C1-C2-C4-P5 -116°; C2-C4-P5-C6 35°; C4-P5-C7-O8 76°; P5-C7-O8-H22 -56°; O11-C12-S13-H27 -62°; hydrogen bond O8-H···O3 1.83 Å", "relative_energy_ev": 0.090}

**CC(=O)C[P@](C)[C@@]1(O)NCO[C@@H]1S**

{"conformer": "1", "shape": "C1-C2-C4-P5 -164°; C2-C4-P5-C6 170°; C4-P5-C7-O8 159°; P5-C7-O8-H22 118°; O11-C12-S13-H27 55°; hydrogen bond N9-H···O3 2.16 Å", "relative_energy_ev": 0.000}
{"conformer": "2", "shape": "C1-C2-C4-P5 174°; C2-C4-P5-C6 180°; C4-P5-C7-O8 161°; P5-C7-O8-H22 112°; O11-C12-S13-H27 56°; hydrogen bond N9-H···O3 2.08 Å", "relative_energy_ev": 0.012}
{"conformer": "3", "shape": "C1-C2-C4-P5 -123°; C2-C4-P5-C6 28°; C4-P5-C7-O8 64°; P5-C7-O8-H22 -43°; O11-C12-S13-H27 -77°; hydrogen bond O8-H···O3 1.77 Å", "relative_energy_ev": 0.021}
{"conformer": "4", "shape": "C1-C2-C4-P5 80°; C2-C4-P5-C6 -165°; C4-P5-C7-O8 53°; P5-C7-O8-H22 -120°; O11-C12-S13-H27 160°", "relative_energy_ev": 0.029}

**CC(=O)C[P@](C)[C@@H]1C[C@](F)(NOC(N)=O)C1**

{"conformer": "1", "shape": "C1-C2-C4-P5 80°; C2-C4-P5-C6 169°; C4-P5-C7-C8 -87°; C8-C9-N11-O12 -172°; C9-N11-O12-C13 -108°; hydrogen bond N11-H···O15 2.00 Å", "relative_energy_ev": 0.000}
{"conformer": "2", "shape": "C1-C2-C4-P5 -102°; C2-C4-P5-C6 46°; C4-P5-C7-C8 -71°; C8-C9-N11-O12 -172°; C9-N11-O12-C13 -109°; hydrogen bond N11-H···O15 2.00 Å", "relative_energy_ev": 0.015}
{"conformer": "3", "shape": "C1-C2-C4-P5 -86°; C2-C4-P5-C6 -75°; C4-P5-C7-C8 -77°; C8-C9-N11-O12 -172°; C9-N11-O12-C13 -108°; hydrogen bond N11-H···O15 2.00 Å", "relative_energy_ev": 0.016}
{"conformer": "4", "shape": "C1-C2-C4-P5 -86°; C2-C4-P5-C6 -74°; C4-P5-C7-C8 161°; C8-C9-N11-O12 66°; C9-N11-O12-C13 109°; hydrogen bond N11-H···O15 2.00 Å", "relative_energy_ev": 0.031}
{"conformer": "5", "shape": "C1-C2-C4-P5 -86°; C2-C4-P5-C6 64°; C4-P5-C7-C8 64°; C8-C9-N11-O12 67°; C9-N11-O12-C13 -123°; hydrogen bond N14-H···O3 2.11 Å", "relative_energy_ev": 0.073}

**CC(=O)C[P@](C)[C@@H]1C[C@@](F)(NOC(N)=O)C1**

{"conformer": "1", "shape": "C1-C2-C4-P5 -88°; C2-C4-P5-C6 -82°; C4-P5-C7-C8 39°; C8-C9-N11-O12 170°; C9-N11-O12-C13 110°; hydrogen bond N11-H···O15 1.99 Å", "relative_energy_ev": 0.000}
{"conformer": "2", "shape": "C1-C2-C4-P5 -159°; C2-C4-P5-C6 -77°; C4-P5-C7-C8 -78°; C8-C9-N11-O12 -72°; C9-N11-O12-C13 -108°; hydrogen bond N11-H···O15 1.99 Å", "relative_energy_ev": 0.042}
{"conformer": "3", "shape": "C1-C2-C4-P5 -86°; C2-C4-P5-C6 -76°; C4-P5-C7-C8 -76°; C8-C9-N11-O12 -71°; C9-N11-O12-C13 111°", "relative_energy_ev": 0.045}
{"conformer": "4", "shape": "C1-C2-C4-P5 -85°; C2-C4-P5-C6 -74°; C4-P5-C7-C8 165°; C8-C9-N11-O12 156°; C9-N11-O12-C13 -104°; hydrogen bond N11-H···O15 2.02 Å", "relative_energy_ev": 0.058}
{"conformer": "5", "shape": "C1-C2-C4-P5 157°; C2-C4-P5-C6 176°; C4-P5-C7-C8 -95°; C8-C9-N11-O12 168°; C9-N11-O12-C13 -121°", "relative_energy_ev": 0.116}